## Isomers (calculated, gas phase, 298.15 K)

### C7H6F3NS (±2 kJ/mol)

| isomer | enthalpy above the lowest of these (kJ/mol) |
| --- | --- |
| CSc1cccc(C(F)(F)F)n1 | 0.0 |
| C=C[C@@H](S/C=C\C#N)C(F)(F)F | 145.9 |

### C9H14O3S (±2 kJ/mol)

| isomer | enthalpy above the lowest of these (kJ/mol) |
| --- | --- |
| CC(=O)C/C=C(/C1CC1)S(C)(=O)=O | 180.1 |
| CC(=O)C[C@@H]1CCC=C1S(C)(=O)=O | 73.7 |
| C#C[C@@H]1CC[C@H](S(C)(=O)=O)[C@@H](O)C1 | 180.0 |
| COC(=O)[C@@H]1CC[C@@H](C=O)[C@H](S)C1 | 0.0 |
| C[S@@](=O)[C@H]1COC(=O)[C@@H]1C1CCC1 | 141.0 |
| CC(=O)O[C@@H]1C=CCC[C@H]1[S@@](C)=O | 84.4 |

### C6H9NO (±0.8 kJ/mol)

| isomer | enthalpy above the lowest of these (kJ/mol) |
| --- | --- |
| CC#CCO/C=C/N | 13.6 |
| CC#CCO/C=C\N | 0.0 |

### C15H25N5S (±4 kJ/mol)

| isomer | enthalpy above the lowest of these (kJ/mol) |
| --- | --- |
| Nc1cc(CS[C@@]23CCCC[C@@H]2CCCCNC3)nnn1 | 12.1 |
| CN[C@@]1(N(N)/C=C/[C@@H]2CCCc3scnc32)C[C@@H](C)CN1 | 0.0 |